Reaction enthalpies from bond strengths, calculated (isolated molecules, 298.15 K, bond dissociation enthalpies in kcal/mol, ±0.5 kcal/mol)

COC1CCCCC1C1CC1 + Br -> BrC1CC1 + COC1CCCCC1; broken C-C in COC1CCCCC1C1CC1 98.4, Br-H in Br 87.2; formed C-Br in BrC1CC1 77.5, C-H in COC1CCCCC1 99.6; ΔH 185.6 - 177.1 = 8.5 kcal/mol